Calculated vibrations (gas phase, harmonic):

COC(=O)[C@@H]1C=C[C@@H](c2ccc(C)cc2)C=C1, C15H16O2:

Frequencies (harmonic, cm-1): 19, 21, 33, 36, 59, 88, 120, 152, 170, 207, 214, 289, 322, 342, 358, 400, 410, 414, 442, 522, 544, 582, 612, 637, 651, 694, 727, 758, 797, 811, 831, 852, 872, 910, 927, 937, 960, 980, 984, 990, 1001, 1010, 1031, 1041, 1065, 1066, 1121, 1128, 1183, 1186, 1200, 1213, 1219, 1224, 1229, 1240, 1262, 1313, 1329, 1345, 1354, 1363, 1403, 1418, 1439, 1447, 1478, 1496, 1496, 1502, 1509, 1552, 1624, 1663, 1687, 1735, 1798, 2998, 3006, 3038, 3065, 3105, 3127, 3147, 3161, 3163, 3164, 3165, 3179, 3180, 3183, 3189, 3191
Zero-point energy: 171.7 kcal/mol
Entropy at 298.15 K (vibrations below 60 cm^-1 counted as 60): 539.0 J/(mol K)
Rotational constants (GHz): 1.733, 0.179, 0.177

CO[C@@H]1C=C[C@@H](C#N)C=C1, C8H9NO:

Frequencies (harmonic, cm-1): 36, 90, 128, 132, 201, 281, 309, 377, 436, 455, 520, 548, 575, 674, 728, 764, 876, 927, 932, 970, 992, 1011, 1030, 1036, 1123, 1131, 1180, 1187, 1215, 1226, 1298, 1332, 1364, 1368, 1411, 1441, 1475, 1498, 1520, 1691, 1733, 2290, 3013, 3015, 3046, 3076, 3147, 3170, 3171, 3190, 3191
Zero-point energy: 96.5 kcal/mol
Entropy at 298.15 K (vibrations below 60 cm^-1 counted as 60): 399.8 J/(mol K)
Rotational constants (GHz): 3.474, 0.805, 0.749

CO[C@@H]1C=C[C@H](C(N)=O)C=C1, C8H11NO2:

Frequencies (harmonic, cm-1): 43, 62, 112, 158, 169, 228, 264, 330, 363, 393, 402, 496, 512, 575, 617, 623, 627, 733, 740, 790, 884, 889, 942, 971, 994, 998, 1014, 1021, 1113, 1121, 1128, 1179, 1187, 1212, 1217, 1252, 1348, 1364, 1368, 1382, 1421, 1440, 1475, 1500, 1519, 1653, 1680, 1718, 1763, 3007, 3009, 3073, 3088, 3140, 3169, 3174, 3189, 3196, 3527, 3703
Zero-point energy: 114.7 kcal/mol
Entropy at 298.15 K (vibrations below 60 cm^-1 counted as 60): 423.2 J/(mol K)
Rotational constants (GHz): 1.905, 0.840, 0.763

CO[C@@H]1C=C[C@@H](C)C=C1, C8H12O:

Frequencies (harmonic, cm-1): 48, 92, 164, 174, 242, 257, 328, 375, 463, 476, 481, 575, 682, 744, 759, 805, 924, 933, 943, 974, 1002, 1010, 1048, 1071, 1105, 1125, 1146, 1182, 1187, 1212, 1224, 1313, 1356, 1365, 1385, 1405, 1417, 1446, 1473, 1496, 1502, 1507, 1521, 1685, 1728, 2991, 3013, 3035, 3040, 3073, 3114, 3119, 3141, 3146, 3147, 3173, 3175
Zero-point energy: 115.1 kcal/mol
Entropy at 298.15 K (vibrations below 60 cm^-1 counted as 60): 389.1 J/(mol K)
Rotational constants (GHz): 3.480, 1.120, 1.013

CO[C@@H]1C=C[C@H](CC#N)C=C1, C9H11NO:

Frequencies (harmonic, cm-1): 64, 70, 109, 116, 192, 208, 269, 311, 327, 371, 405, 483, 495, 573, 579, 702, 744, 752, 832, 896, 924, 931, 957, 981, 1001, 1009, 1047, 1067, 1119, 1129, 1177, 1183, 1213, 1227, 1232, 1256, 1358, 1361, 1368, 1389, 1417, 1445, 1478, 1479, 1500, 1512, 1688, 1732, 2299, 3008, 3026, 3034, 3062, 3093, 3109, 3149, 3149, 3150, 3178, 3180
Zero-point energy: 114.5 kcal/mol
Entropy at 298.15 K (vibrations below 60 cm^-1 counted as 60): 423.1 J/(mol K)
Rotational constants (GHz): 1.627, 0.977, 0.797

CO[C@@H]1C=C[C@@H](CC#N)C=C1, C9H11NO:

Frequencies (harmonic, cm-1): 37, 74, 90, 122, 159, 184, 249, 325, 368, 370, 426, 470, 479, 556, 576, 675, 744, 763, 826, 922, 931, 940, 963, 998, 1003, 1015, 1042, 1070, 1127, 1129, 1184, 1187, 1215, 1217, 1226, 1289, 1345, 1360, 1365, 1394, 1418, 1447, 1474, 1477, 1498, 1520, 1687, 1730, 2296, 3009, 3014, 3041, 3061, 3075, 3112, 3144, 3149, 3158, 3176, 3180
Zero-point energy: 114.5 kcal/mol
Entropy at 298.15 K (vibrations below 60 cm^-1 counted as 60): 427.9 J/(mol K)
Rotational constants (GHz): 2.874, 0.584, 0.537